## Reaction energies, computed (isolated molecules, 298.15 K, from a machine-learned potential, ±0.03 eV)

reaction	reaction enthalpy (eV)
CCc1ccc(C(=O)OC)o1 + chlorine, ClCl -> CCc1oc(C(=O)OC)cc1Cl + hydrogen chloride, Cl	-1.146
CCc1ccc(C(=O)OC)o1 + nitric acid, O[N+](=O)[O-] -> CCc1cc([N+](=O)[O-])c(C(=O)OC)o1 + water, O	-0.916
CCc1ccc(C(=O)OC)o1 + methane, C -> CCc1ccc(C)o1 + methyl formate, COC=O	0.301
CCc1ccc(C(=O)OC)o1 + nitric acid, O[N+](=O)[O-] -> CCc1oc(C(=O)OC)cc1[N+](=O)[O-] + water, O	-1.189
CCc1ccc(C(=O)OC)o1 + chlorine, ClCl -> CCc1ccc(C(=O)OCCl)o1 + hydrogen chloride, Cl	-1.221
CCc1ccc(C(=O)OC)o1 + chlorine, ClCl -> CCc1cc(Cl)c(C(=O)OC)o1 + hydrogen chloride, Cl	-1.079
CCc1ccc(C(=O)OC)o1 + chlorine, ClCl -> COC(=O)c1ccc(C(C)Cl)o1 + hydrogen chloride, Cl	-1.225
CCc1ccc(C(=O)OC)o1 + water, O -> CCc1ccc(C(=O)O)o1 + methanol, CO	0.211